## Reaction energies, calculated (isolated molecules, 298.15 K, ±0.7 kcal/mol)

reaction: reaction enthalpy (kcal/mol)
FC(F)(F)N1CCOC(S)C1 + chlorine (ClCl) = FC(F)(F)N1CCOC(S)C1Cl + hydrogen chloride (Cl): -28.8
FC(F)(F)N1CCOC(S)C1 + chlorine (ClCl) = FC(F)(F)N1CC(S)OC(Cl)C1 + hydrogen chloride (Cl): -30.4
FC(F)(F)N1CCOC(c2ccccc2)C1 + chlorine (ClCl) = FC(F)(F)N1CCOC(c2ccccc2Cl)C1 + hydrogen chloride (Cl): -31.6
FC(F)(F)N1CCOC(c2ccccc2)C1 + nitric acid (O[N+](=O)[O-]) = O=[N+]([O-])c1cccc(C2CN(C(F)(F)F)CCO2)c1 + water (O): -30.4
FC(F)(F)N1CCOC(c2ccccc2)C1 + nitric acid (O[N+](=O)[O-]) = O=[N+]([O-])c1ccccc1C1CN(C(F)(F)F)CCO1 + water (O): -29.7
FC(F)(F)N1CCOC(c2ccccc2)C1 + chlorine (ClCl) = FC(F)(F)N1CC(Cl)OC(c2ccccc2)C1 + hydrogen chloride (Cl): -33.5
FC(F)(F)N1CCOCC1 + chlorine (ClCl) = FC(F)(F)N1CCOCC1Cl + hydrogen chloride (Cl): -30.0
FC(F)(F)N1CCOCC1 + chlorine (ClCl) = FC(F)(F)N1CCOC(Cl)C1 + hydrogen chloride (Cl): -31.6
FC1CN(Br)CCO1 + chlorine (ClCl) = FC1CN(Br)C(Cl)CO1 + hydrogen chloride (Cl): -33.4
FC1CN(Br)CCO1 + chlorine (ClCl) = FC1(Cl)CN(Br)CCO1 + hydrogen chloride (Cl): -32.7
FC1CN(C(F)(F)F)CCO1 + chlorine (ClCl) = FC1(Cl)CN(C(F)(F)F)CCO1 + hydrogen chloride (Cl): -32.1
FC1CN(C(F)(F)F)CCO1 + chlorine (ClCl) = FC1CN(C(F)(F)F)CC(Cl)O1 + hydrogen chloride (Cl): -29.4
FC1CN(C2CC2)CCO1 + chlorine (ClCl) = FC1CN(C2CC2)CC(Cl)O1 + hydrogen chloride (Cl): -30.1
FC1CN(C2CC2)CCO1 + chlorine (ClCl) = FC1(Cl)CN(C2CC2)CCO1 + hydrogen chloride (Cl): -31.6
FC1CN(C2CC2)CCO1 + hydrogen ([H][H]) = CC(C)N1CCOC(F)C1: -35.2
FC1CN(C2CC2)CCO1 + hydrogen ([H][H]) = CCCN1CCOC(F)C1: -34.5
FC1CN(Cc2ccccc2)CCO1 + chlorine (ClCl) = FC1CN(Cc2ccc(Cl)cc2)CCO1 + hydrogen chloride (Cl): -29.4
FC1CN(Cc2ccccc2)CCO1 + chlorine (ClCl) = FC1(Cl)CN(Cc2ccccc2)CCO1 + hydrogen chloride (Cl): -31.7
FC1CN(Cc2ccccc2)CCO1 + nitric acid (O[N+](=O)[O-]) = O=[N+]([O-])c1cccc(CN2CCOC(F)C2)c1 + water (O): -30.2
FC1CN(Cc2ccccc2)CCO1 + methane (C) = CN1CCOC(F)C1 + toluene (Cc1ccccc1): 4.4
FC1CN(Cl)CCO1 + chlorine (ClCl) = FC1(Cl)CN(Cl)CCO1 + hydrogen chloride (Cl): -28.6
FC1CN(Cl)CCO1 + chlorine (ClCl) = FC1CN(Cl)C(Cl)CO1 + hydrogen chloride (Cl): -26.1